Reaction enthalpies from bond strengths, computed (isolated molecules, 298.15 K, bond dissociation enthalpies in kJ/mol, machine-learned potential, ±2 kJ/mol):

CC(=O)CCC(Cl)CF + CCl -> CC(=O)CCC(C)Cl + FCCl
Broken: C-C in CC(=O)CCC(Cl)CF 375, C-Cl in CCl 350
Formed: C-C in CC(=O)CCC(C)Cl 374, C-Cl in FCCl 355
ΔH = 725 - 729 = -4 kJ/mol

CC(=O)CCC(N)CN + CCl -> CCC(C)=O + NCC(N)CCl
Broken: C-C in CC(=O)CCC(N)CN 358, C-Cl in CCl 350
Formed: C-C in CCC(C)=O 354, C-Cl in NCC(N)CCl 358
ΔH = 708 - 712 = -4 kJ/mol